Molecules relaxed and distorted, computed positions (Å). Atoms in the order of the SMILES, hydrogens last

NC(=O)/C=C/C(=O)OCC(F)F

Relaxed:
{"atoms": ["N", "C", "O", "C", "C", "C", "O", "O", "C", "C", "F", "F", "H", "H", "H", "H", "H", "H", "H"],
 "positions": [[3.855, 0.937, -1.709], [2.532, 1.238, -1.703], [2.064, 2.185, -2.304], [1.696, 0.306, -0.892], [0.384, 0.509, -0.777], [-0.438, -0.421, 0.026], [-0.031, -1.39, 0.618], [-1.731, -0.043, 0.016], [-2.621, -0.899, 0.728], [-2.546, -0.648, 2.216], [-3.435, -1.478, 2.819], [-2.922, 0.624, 2.488], [4.224, 0.159, -1.2], [4.477, 1.528, -2.229], [2.154, -0.539, -0.392], [-0.095, 1.345, -1.264], [-3.619, -0.654, 0.382], [-2.387, -1.943, 0.532], [-1.561, -0.817, 2.643]]}

60.9 kJ/mol higher:
{"atoms": ["N", "C", "O", "C", "C", "C", "O", "O", "C", "C", "F", "F", "H", "H", "H", "H", "H", "H", "H"],
 "positions": [[3.855, 0.937, -1.709], [2.532, 1.238, -1.703], [2.064, 2.185, -2.304], [1.696, 0.306, -0.892], [0.384, 0.509, -0.777], [-0.438, -0.421, 0.026], [-0.031, -1.39, 0.618], [-1.731, -0.043, 0.016], [-2.741, -0.871, 0.687], [-2.546, -0.648, 2.216], [-3.435, -1.478, 2.819], [-2.922, 0.624, 2.488], [4.224, 0.159, -1.2], [4.477, 1.528, -2.229], [2.154, -0.539, -0.392], [-0.095, 1.345, -1.264], [-3.619, -0.654, 0.382], [-2.387, -1.943, 0.532], [-1.561, -0.817, 2.643]]}

C#C[C@@H](Cc1ccncc1)C(=O)O

408.3 kJ/mol higher:
{"atoms": ["C", "C", "C", "C", "C", "C", "C", "N", "C", "C", "C", "O", "O", "H", "H", "H", "H", "H", "H", "H", "H", "H"],
 "positions": [[1.39, -0.818, 3.805], [1.317, -0.3, 2.656], [0.672, 0.1, 1.316], [0.0, -1.027, 0.589], [-0.269, -0.68, -0.829], [-1.538, 0.104, -1.241], [-1.738, 0.273, -2.411], [-0.881, 0.111, -3.582], [0.261, -0.368, -3.164], [0.577, -0.803, -1.816], [-0.004, 1.441, 1.502], [-1.35, 1.356, 1.675], [0.635, 2.456, 1.46], [1.79, -1.112, 4.807], [1.567, 0.315, 0.768], [0.454, -1.91, 0.81], [-0.976, -1.182, 1.182], [-2.38, 0.192, -0.38], [-2.706, 0.767, -2.736], [1.021, -0.523, -4.02], [1.573, -1.282, -1.501], [0.057, 3.22, 1.613]]}

Relaxed:
{"atoms": ["C", "C", "C", "C", "C", "C", "C", "N", "C", "C", "C", "O", "O", "H", "H", "H", "H", "H", "H", "H", "H", "H"],
 "positions": [[1.563, -0.739, 3.729], [1.214, -0.359, 2.641], [0.764, 0.08, 1.319], [-0.047, -1.015, 0.608], [-0.345, -0.638, -0.816], [-1.557, -0.061, -1.185], [-1.758, 0.301, -2.512], [-0.849, 0.133, -3.476], [0.311, -0.421, -3.116], [0.606, -0.818, -1.818], [-0.074, 1.339, 1.492], [-1.261, 1.354, 1.672], [0.682, 2.446, 1.434], [1.877, -1.066, 4.689], [1.637, 0.343, 0.721], [0.534, -1.934, 0.638], [-0.969, -1.175, 1.164], [-2.328, 0.112, -0.449], [-2.695, 0.749, -2.816], [1.038, -0.558, -3.905], [1.565, -1.269, -1.597], [0.091, 3.194, 1.584]]}

CC[C@@H]1CC[C@H](C=O)C1=O

Relaxed:
{"atoms": ["C", "C", "C", "C", "C", "C", "C", "O", "C", "O", "H", "H", "H", "H", "H", "H", "H", "H", "H", "H", "H", "H"],
 "positions": [[-2.072, 0.659, 1.985], [-1.222, 1.164, 0.829], [-0.73, 0.039, -0.068], [0.235, -0.971, 0.554], [0.967, -1.591, -0.644], [1.175, -0.421, -1.596], [2.468, 0.334, -1.364], [3.296, 0.014, -0.548], [0.025, 0.547, -1.285], [-0.198, 1.563, -1.897], [-2.426, 1.484, 2.6], [-2.944, 0.117, 1.616], [-1.508, -0.017, 2.628], [-0.354, 1.705, 1.214], [-1.785, 1.872, 0.222], [-1.596, -0.505, -0.471], [0.953, -0.443, 1.188], [-0.267, -1.716, 1.166], [1.91, -2.052, -0.361], [0.338, -2.346, -1.117], [1.137, -0.666, -2.66], [2.597, 1.229, -1.994]]}

384.7 kJ/mol higher:
{"atoms": ["C", "C", "C", "C", "C", "C", "C", "O", "C", "O", "H", "H", "H", "H", "H", "H", "H", "H", "H", "H", "H", "H"],
 "positions": [[-2.031, 0.742, 1.94], [-1.166, 1.086, 0.847], [-0.77, -0.062, -0.144], [0.32, -1.134, 0.668], [0.953, -1.641, -0.667], [1.234, -0.392, -1.556], [2.446, 0.343, -1.286], [3.282, 0.016, -0.522], [0.014, 0.508, -1.251], [-0.073, 1.631, -1.81], [-2.423, 1.436, 2.452], [-2.934, -0.007, 1.632], [-1.479, 0.052, 2.57], [-0.418, 1.621, 1.166], [-1.839, 1.926, 0.228], [-1.617, -0.516, -0.438], [0.879, -0.504, 1.116], [-0.221, -1.733, 1.188], [2.034, -2.128, -0.367], [0.338, -2.324, -1.059], [1.122, -0.697, -2.701], [2.642, 1.253, -1.966]]}

CC(=O)[C@@H](c1ccccc1)c1ccc(C#N)cc1

Relaxed:
{"atoms": ["C", "C", "O", "C", "C", "C", "C", "C", "C", "C", "C", "C", "C", "C", "C", "N", "C", "C", "H", "H", "H", "H", "H", "H", "H", "H", "H", "H", "H", "H", "H"],
 "positions": [[1.297, 1.035, -2.996], [0.147, 0.828, -2.046], [-0.909, 1.402, -2.167], [0.424, -0.137, -0.889], [1.204, 0.601, 0.187], [2.215, -0.067, 0.878], [2.927, 0.572, 1.886], [2.637, 1.892, 2.214], [1.633, 2.566, 1.529], [0.922, 1.927, 0.519], [-0.823, -0.795, -0.355], [-1.825, -0.059, 0.279], [-2.961, -0.686, 0.765], [-3.107, -2.068, 0.624], [-4.277, -2.719, 1.138], [-5.22, -3.246, 1.559], [-2.114, -2.815, -0.007], [-0.983, -2.173, -0.492], [1.418, 0.14, -3.606], [1.097, 1.886, -3.64], [2.223, 1.185, -2.442], [1.08, -0.921, -1.276], [2.442, -1.095, 0.626], [3.708, 0.041, 2.411], [3.191, 2.392, 2.995], [1.406, 3.594, 1.774], [0.15, 2.465, -0.016], [-1.719, 1.009, 0.393], [-3.737, -0.115, 1.254], [-2.23, -3.884, -0.113], [-0.214, -2.754, -0.984]]}

50.4 kJ/mol higher:
{"atoms": ["C", "C", "O", "C", "C", "C", "C", "C", "C", "C", "C", "C", "C", "C", "C", "N", "C", "C", "H", "H", "H", "H", "H", "H", "H", "H", "H", "H", "H", "H", "H"],
 "positions": [[1.31, 1.048, -2.993], [0.17, 0.801, -2.05], [-0.878, 1.394, -2.194], [0.44, -0.14, -0.87], [1.209, 0.61, 0.21], [2.188, -0.092, 0.855], [2.947, 0.556, 1.916], [2.636, 1.887, 2.194], [1.631, 2.563, 1.557], [0.916, 1.935, 0.523], [-0.819, -0.775, -0.355], [-1.817, -0.045, 0.315], [-2.97, -0.693, 0.775], [-3.119, -2.038, 0.662], [-4.256, -2.745, 1.158], [-5.222, -3.214, 1.543], [-2.123, -2.778, -0.013], [-0.962, -2.146, -0.478], [1.392, 0.124, -3.62], [1.056, 1.882, -3.633], [2.197, 1.208, -2.431], [1.081, -0.903, -1.26], [2.449, -1.074, 0.647], [3.731, 0.0, 2.401], [3.203, 2.408, 2.976], [1.395, 3.551, 1.791], [0.169, 2.483, 0.008], [-1.751, 1.0, 0.38], [-3.729, -0.145, 1.269], [-2.244, -3.878, -0.106], [-0.192, -2.784, -0.987]]}

CC#C/C=C\C=C\[S@@](C)=O

Relaxed:
{"atoms": ["C", "C", "C", "C", "C", "C", "C", "S", "C", "O", "H", "H", "H", "H", "H", "H", "H", "H", "H", "H"],
 "positions": [[-0.623, -3.915, 1.11], [-0.039, -3.05, 0.092], [0.44, -2.318, -0.743], [1.004, -1.457, -1.723], [1.11, -0.12, -1.578], [0.658, 0.595, -0.403], [0.744, 1.923, -0.268], [0.222, 2.679, 1.247], [-1.081, 3.683, 0.516], [-0.444, 1.635, 2.058], [0.132, -4.579, 1.528], [-1.043, -3.321, 1.919], [-1.416, -4.528, 0.686], [1.364, -1.917, -2.634], [1.553, 0.455, -2.381], [0.219, 0.026, 0.411], [1.185, 2.582, -1.005], [-1.54, 4.242, 1.328], [-0.645, 4.367, -0.209], [-1.802, 3.017, 0.049]]}

34.0 kJ/mol higher:
{"atoms": ["C", "C", "C", "C", "C", "C", "C", "S", "C", "O", "H", "H", "H", "H", "H", "H", "H", "H", "H", "H"],
 "positions": [[-0.623, -3.93, 1.103], [-0.031, -3.102, 0.107], [0.428, -2.335, -0.763], [1.029, -1.432, -1.711], [1.157, -0.07, -1.564], [0.689, 0.584, -0.398], [0.748, 1.914, -0.253], [0.26, 2.681, 1.227], [-1.038, 3.692, 0.503], [-0.482, 1.616, 2.025], [0.122, -4.582, 1.533], [-1.049, -3.289, 1.888], [-1.403, -4.495, 0.637], [1.345, -1.91, -2.639], [1.585, 0.47, -2.395], [0.231, 0.034, 0.391], [1.139, 2.578, -1.026], [-1.554, 4.294, 1.312], [-0.647, 4.37, -0.189], [-1.781, 3.036, 0.04]]}

N#CC[C@@H]1C(=O)NC(=O)[C@@H]1CCl

467.9 kJ/mol higher:
{"atoms": ["N", "C", "C", "C", "C", "O", "N", "C", "O", "C", "C", "Cl", "H", "H", "H", "H", "H", "H", "H"],
 "positions": [[2.727, -2.282, -0.143], [1.983, -1.712, -0.616], [1.049, -0.684, -1.337], [-0.246, -0.685, -0.502], [-1.297, 0.168, -1.15], [-1.398, 0.348, -2.263], [-2.101, 0.805, -0.14], [-1.537, 0.634, 1.107], [-1.957, 1.129, 2.136], [-0.155, -0.258, 0.971], [0.924, 0.836, 1.478], [0.901, 2.275, 0.215], [1.647, 0.323, -1.441], [0.881, -1.039, -2.3], [-0.583, -1.734, -0.495], [-2.791, 1.251, -0.21], [-0.14, -1.008, 1.592], [0.842, 1.163, 2.284], [1.837, 0.335, 1.236]]}

Relaxed:
{"atoms": ["N", "C", "C", "C", "C", "O", "N", "C", "O", "C", "C", "Cl", "H", "H", "H", "H", "H", "H", "H"],
 "positions": [[2.737, -2.315, -0.152], [2.003, -1.604, -0.694], [1.041, -0.693, -1.311], [-0.256, -0.653, -0.509], [-1.317, 0.201, -1.186], [-1.507, 0.326, -2.366], [-2.071, 0.771, -0.177], [-1.533, 0.622, 1.089], [-2.003, 1.054, 2.106], [-0.22, -0.141, 0.94], [0.931, 0.781, 1.316], [0.949, 2.265, 0.317], [1.487, 0.297, -1.387], [0.819, -1.03, -2.323], [-0.675, -1.662, -0.496], [-2.878, 1.349, -0.358], [-0.211, -0.961, 1.658], [0.815, 1.103, 2.346], [1.891, 0.292, 1.188]]}

CC#C[C@@](N)(C#N)CCCl

Relaxed:
{"atoms": ["C", "C", "C", "C", "N", "C", "N", "C", "C", "Cl", "H", "H", "H", "H", "H", "H", "H", "H", "H"],
 "positions": [[1.892, 2.139, 1.773], [0.968, 1.421, 0.901], [0.202, 0.831, 0.183], [-0.728, 0.101, -0.687], [-2.001, 0.818, -0.744], [-0.11, -0.031, -2.036], [0.322, -0.156, -3.102], [-1.008, -1.309, -0.134], [0.237, -2.162, -0.028], [-0.184, -3.767, 0.623], [2.499, 2.833, 1.197], [2.554, 1.443, 2.282], [1.344, 2.703, 2.525], [-1.845, 1.773, -1.041], [-2.608, 0.379, -1.426], [-1.465, -1.177, 0.845], [-1.732, -1.796, -0.788], [0.962, -1.721, 0.652], [0.702, -2.325, -0.997]]}

925.4 kJ/mol higher:
{"atoms": ["C", "C", "C", "C", "N", "C", "N", "C", "C", "Cl", "H", "H", "H", "H", "H", "H", "H", "H", "H"],
 "positions": [[1.924, 2.246, 1.735], [1.02, 1.48, 0.835], [0.206, 0.991, 0.217], [-0.725, 0.028, -0.62], [-2.015, 0.67, -0.55], [-0.152, 0.021, -1.943], [0.467, -0.209, -3.061], [-0.91, -1.282, -0.066], [0.249, -2.161, 0.026], [-0.153, -3.867, 0.542], [2.389, 2.764, 1.286], [2.481, 1.562, 2.286], [1.492, 2.579, 2.402], [-1.86, 1.808, -1.204], [-2.583, 0.566, -1.391], [-1.517, -1.152, 0.828], [-1.726, -1.727, -0.777], [0.765, -1.851, 0.55], [0.685, -2.383, -0.993]]}